## Computed conformers (isolated molecules, atoms numbered as in the SMILES, hydrogens last, ±0.1 kcal/mol)

### COCN(C)C(=O)CCN

conformer	shape	energy above the lowest (kcal/mol)
1	C1-O2-C3-N4 71°; O2-C3-N4-C5 71°; C3-N4-C6-O7 3°; N4-C6-C8-C9 170°; C6-C8-C9-N10 -65°	0.00
2	C1-O2-C3-N4 71°; O2-C3-N4-C5 71°; C3-N4-C6-O7 2°; N4-C6-C8-C9 177°; C6-C8-C9-N10 66°	1.03
3	C1-O2-C3-N4 177°; O2-C3-N4-C5 66°; C3-N4-C6-O7 -9°; N4-C6-C8-C9 176°; C6-C8-C9-N10 -67°	1.76
4	C1-O2-C3-N4 -178°; O2-C3-N4-C5 79°; C3-N4-C6-O7 167°; N4-C6-C8-C9 -176°; C6-C8-C9-N10 66°	1.85
5	C1-O2-C3-N4 177°; O2-C3-N4-C5 -70°; C3-N4-C6-O7 -164°; N4-C6-C8-C9 -86°; C6-C8-C9-N10 -179°	3.39

### COCN(C)C(=O)CCO

conformer	shape	energy above the lowest (kcal/mol)
1	C1-O2-C3-N4 -70°; O2-C3-N4-C5 -62°; C3-N4-C6-O7 7°; N4-C6-C8-C9 180°; C6-C8-C9-O10 -62°; hydrogen bond O10-H···O7 2.09 Å	0.00
2	C1-O2-C3-N4 -70°; O2-C3-N4-C5 -63°; C3-N4-C6-O7 6°; N4-C6-C8-C9 175°; C6-C8-C9-O10 63°; hydrogen bond O10-H···O7 2.06 Å	0.04
3	C1-O2-C3-N4 -68°; O2-C3-N4-C5 -60°; C3-N4-C6-O7 -169°; N4-C6-C8-C9 176°; C6-C8-C9-O10 63°; hydrogen bond O10-H···O7 2.08 Å	0.26
4	C1-O2-C3-N4 177°; O2-C3-N4-C5 -81°; C3-N4-C6-O7 -170°; N4-C6-C8-C9 -176°; C6-C8-C9-O10 -64°; hydrogen bond O10-H···O7 2.08 Å	0.91
5	C1-O2-C3-N4 -178°; O2-C3-N4-C5 -65°; C3-N4-C6-O7 10°; N4-C6-C8-C9 -176°; C6-C8-C9-O10 -63°; hydrogen bond O10-H···O7 2.08 Å	1.89

### COCN(C)C(=O)CCl

conformer	shape	energy above the lowest (kcal/mol)
1	C1-O2-C3-N4 -69°; O2-C3-N4-C5 -63°; C3-N4-C6-O7 8°; N4-C6-C8-Cl9 72°	0.00
2	C1-O2-C3-N4 72°; O2-C3-N4-C5 71°; C3-N4-C6-O7 5°; N4-C6-C8-Cl9 64°	0.26
3	C1-O2-C3-N4 -70°; O2-C3-N4-C5 -67°; C3-N4-C6-O7 -178°; N4-C6-C8-Cl9 72°	0.62
4	C1-O2-C3-N4 176°; O2-C3-N4-C5 -85°; C3-N4-C6-O7 -169°; N4-C6-C8-Cl9 74°	0.88
5	C1-O2-C3-N4 -69°; O2-C3-N4-C5 -54°; C3-N4-C6-O7 178°; N4-C6-C8-Cl9 -76°	1.32

### COCN(C)C(=O)CNC(C)=O

conformer	shape	energy above the lowest (kcal/mol)
1	C1-O2-C3-N4 -70°; O2-C3-N4-C5 -62°; C3-N4-C6-O7 7°; N4-C6-C8-N9 179°; C6-C8-N9-C10 177°	0.00
2	C1-O2-C3-N4 70°; O2-C3-N4-C5 64°; C3-N4-C6-O7 177°; N4-C6-C8-N9 -180°; C6-C8-N9-C10 -178°	0.41
3	C1-O2-C3-N4 69°; O2-C3-N4-C5 61°; C3-N4-C6-O7 171°; N4-C6-C8-N9 -179°; C6-C8-N9-C10 -166°	0.57
4	C1-O2-C3-N4 -179°; O2-C3-N4-C5 -78°; C3-N4-C6-O7 -168°; N4-C6-C8-N9 -180°; C6-C8-N9-C10 176°	0.88

### COCN(C)C(=O)COC(F)(F)F

conformer	shape	energy above the lowest (kcal/mol)
1	C1-O2-C3-N4 -71°; O2-C3-N4-C5 -70°; C3-N4-C6-O7 -6°; N4-C6-C8-O9 -53°; C6-C8-O9-C10 173°	0.00
2	C1-O2-C3-N4 -68°; O2-C3-N4-C5 -62°; C3-N4-C6-O7 11°; N4-C6-C8-O9 61°; C6-C8-O9-C10 -173°	0.04
3	C1-O2-C3-N4 72°; O2-C3-N4-C5 65°; C3-N4-C6-O7 -5°; N4-C6-C8-O9 -51°; C6-C8-O9-C10 -83°	0.24
4	C1-O2-C3-N4 -71°; O2-C3-N4-C5 -60°; C3-N4-C6-O7 169°; N4-C6-C8-O9 -58°; C6-C8-O9-C10 -177°	0.78
5	C1-O2-C3-N4 179°; O2-C3-N4-C5 -81°; C3-N4-C6-O7 -165°; N4-C6-C8-O9 65°; C6-C8-O9-C10 -170°	0.80

### COCN(C)C(=O)CSC

conformer	shape	energy above the lowest (kcal/mol)
1	C1-O2-C3-N4 68°; O2-C3-N4-C5 63°; C3-N4-C6-O7 -6°; N4-C6-C8-S9 -86°; C6-C8-S9-C10 -66°	0.00
2	C1-O2-C3-N4 -69°; O2-C3-N4-C5 -64°; C3-N4-C6-O7 5°; N4-C6-C8-S9 -79°; C6-C8-S9-C10 -60°	0.58
3	C1-O2-C3-N4 -70°; O2-C3-N4-C5 -70°; C3-N4-C6-O7 175°; N4-C6-C8-S9 81°; C6-C8-S9-C10 61°	0.96
4	C1-O2-C3-N4 -178°; O2-C3-N4-C5 85°; C3-N4-C6-O7 173°; N4-C6-C8-S9 -78°; C6-C8-S9-C10 -59°	1.30
5	C1-O2-C3-N4 -68°; O2-C3-N4-C5 -50°; C3-N4-C6-O7 -170°; N4-C6-C8-S9 -88°; C6-C8-S9-C10 -62°	1.53